**Conformers (calculated, gas phase, atoms numbered as in the SMILES, hydrogens last, from a machine-learned potential, ±0.1 kcal/mol)**

C[Si@](C/N=C/C1CCCC1)(CB(O)O)c1cnccn1:

conformer: shape | energy above the lowest (kcal/mol)
1: C1-Si2-C3-N4 171°; Si2-C3-N4-C5 -110°; N4-C5-C6-C7 -102°; C1-Si2-C11-B12 -171°; Si2-C11-B12-O13 -47°; hydrogen bond O13-H···N4 1.87 Å | 0.00
2: C1-Si2-C3-N4 64°; Si2-C3-N4-C5 110°; N4-C5-C6-C7 -123°; C1-Si2-C11-B12 163°; Si2-C11-B12-O13 -120°; hydrogen bond O14-H···N20 1.88 Å | 2.70
3: C1-Si2-C3-N4 171°; Si2-C3-N4-C5 -114°; N4-C5-C6-C7 -124°; C1-Si2-C11-B12 -53°; Si2-C11-B12-O13 -81° | 6.51
4: C1-Si2-C3-N4 59°; Si2-C3-N4-C5 102°; N4-C5-C6-C7 110°; C1-Si2-C11-B12 -65°; Si2-C11-B12-O13 85° | 7.34
5: C1-Si2-C3-N4 178°; Si2-C3-N4-C5 107°; N4-C5-C6-C7 120°; C1-Si2-C11-B12 -70°; Si2-C11-B12-O13 -101° | 8.33

C[Si@](CNC(=O)CC#N)(c1c(Br)cccc1C(=O)O)C(Cl)Cl:

1: C1-Si2-C3-N4 -113°; Si2-C3-N4-C5 -97°; C3-N4-C5-O6 -11°; N4-C5-C7-C8 -25°; C1-Si2-C10-C11 -136°; hydrogen bond N4-H···O18 2.11 Å | 0.00
2: C1-Si2-C3-N4 -151°; Si2-C3-N4-C5 127°; C3-N4-C5-O6 8°; N4-C5-C7-C8 27°; C1-Si2-C10-C11 42°; hydrogen bond N4-H···O18 2.07 Å | 0.31
3: C1-Si2-C3-N4 -164°; Si2-C3-N4-C5 127°; C3-N4-C5-O6 -5°; N4-C5-C7-C8 -109°; C1-Si2-C10-C11 -71°; hydrogen bond O19-H···O6 1.88 Å | 1.33
4: C1-Si2-C3-N4 -162°; Si2-C3-N4-C5 83°; C3-N4-C5-O6 6°; N4-C5-C7-C8 128°; C1-Si2-C10-C11 -151°; hydrogen bond O19-H···O6 1.74 Å | 4.01
5: C1-Si2-C3-N4 -56°; Si2-C3-N4-C5 -145°; C3-N4-C5-O6 155°; N4-C5-C7-C8 -47°; C1-Si2-C10-C11 -67°; hydrogen bond O19-H···O6 1.91 Å | 6.53

C[Si@](CNCc1ccccc1)(CC(F)(F)F)n1nccn1:

1: C1-Si2-C3-N4 178°; Si2-C3-N4-C5 173°; C3-N4-C5-C6 -70°; N4-C5-C6-C7 -48°; C1-Si2-C12-C13 49° | 0.00
2: C1-Si2-C3-N4 176°; Si2-C3-N4-C5 172°; C3-N4-C5-C6 58°; N4-C5-C6-C7 -104°; C1-Si2-C12-C13 46° | 0.58
3: C1-Si2-C3-N4 -174°; Si2-C3-N4-C5 -158°; C3-N4-C5-C6 73°; N4-C5-C6-C7 38°; C1-Si2-C12-C13 70° | 1.06
4: C1-Si2-C3-N4 56°; Si2-C3-N4-C5 -178°; C3-N4-C5-C6 -58°; N4-C5-C6-C7 106°; C1-Si2-C12-C13 71°; hydrogen bond N4-H···N18 2.30 Å | 1.11
5: C1-Si2-C3-N4 -177°; Si2-C3-N4-C5 -176°; C3-N4-C5-C6 57°; N4-C5-C6-C7 -110°; C1-Si2-C12-C13 -50° | 1.27

C[Si@](CNO)(CNB(O)O)Oc1c(S(C)(=O)=O)cc(F)nc1N:

1: C1-Si2-C3-N4 103°; Si2-C3-N4-O5 -169°; C3-N4-O5-H30 -125°; C1-Si2-C6-N7 -65°; Si2-C6-N7-B8 -121° | 0.00
2: C1-Si2-C3-N4 58°; Si2-C3-N4-O5 78°; C3-N4-O5-H30 -123°; C1-Si2-C6-N7 57°; Si2-C6-N7-B8 103°; hydrogen bond N23-H···O5 2.00 Å | 0.65
3: C1-Si2-C3-N4 -78°; Si2-C3-N4-O5 178°; C3-N4-O5-H30 -122°; C1-Si2-C6-N7 -51°; Si2-C6-N7-B8 -153° | 4.85
4: C1-Si2-C3-N4 116°; Si2-C3-N4-O5 -178°; C3-N4-O5-H30 49°; C1-Si2-C6-N7 173°; Si2-C6-N7-B8 115° | 5.07
5: C1-Si2-C3-N4 145°; Si2-C3-N4-O5 176°; C3-N4-O5-H30 -51°; C1-Si2-C6-N7 -64°; Si2-C6-N7-B8 -97°; hydrogen bond O10-H···O16 2.27 Å | 5.41

C[Si@](CNO)(c1[nH]cnc1Br)[C@H](Cl)C(=O)CCN:

1: C1-Si2-C3-N4 170°; Si2-C3-N4-O5 -43°; C3-N4-O5-H25 -102°; C1-Si2-C6-N7 2°; C1-Si2-C12-Cl13 41°; hydrogen bond O5-H···N18 1.97 Å | 0.00
2: C1-Si2-C3-N4 -167°; Si2-C3-N4-O5 -179°; C3-N4-O5-H25 -123°; C1-Si2-C6-N7 141°; C1-Si2-C12-Cl13 -174° | 0.90
3: C1-Si2-C3-N4 175°; Si2-C3-N4-O5 178°; C3-N4-O5-H25 -127°; C1-Si2-C6-N7 154°; C1-Si2-C12-Cl13 53°; hydrogen bond N4-H···O15 2.24 Å | 1.33
4: C1-Si2-C3-N4 -75°; Si2-C3-N4-O5 -87°; C3-N4-O5-H25 115°; C1-Si2-C6-N7 -177°; C1-Si2-C12-Cl13 -75°; hydrogen bond N7-H···N18 1.98 Å | 1.47
5: C1-Si2-C3-N4 160°; Si2-C3-N4-O5 171°; C3-N4-O5-H25 -121°; C1-Si2-C6-N7 -115°; C1-Si2-C12-Cl13 65°; hydrogen bond N4-H···O15 2.23 Å | 3.67

C[Si@](CNO)(c1[nH]cnc1Br)[C@@H](Cl)C(=O)CCN:

1: C1-Si2-C3-N4 167°; Si2-C3-N4-O5 46°; C3-N4-O5-H25 114°; C1-Si2-C6-N7 -171°; C1-Si2-C12-Cl13 55°; hydrogen bond N4-H···O15 2.14 Å; hydrogen bond N7-H···N18 1.98 Å | 0.00
2: C1-Si2-C3-N4 180°; Si2-C3-N4-O5 90°; C3-N4-O5-H25 -115°; C1-Si2-C6-N7 -119°; C1-Si2-C12-Cl13 -62°; hydrogen bond N7-H···O15 1.92 Å | 4.28
3: C1-Si2-C3-N4 -57°; Si2-C3-N4-O5 -171°; C3-N4-O5-H25 -129°; C1-Si2-C6-N7 -134°; C1-Si2-C12-Cl13 65°; hydrogen bond N7-H···O15 1.96 Å | 4.60
4: C1-Si2-C3-N4 45°; Si2-C3-N4-O5 68°; C3-N4-O5-H25 -127°; C1-Si2-C6-N7 135°; C1-Si2-C12-Cl13 178°; hydrogen bond O5-H···N18 1.88 Å | 5.54